**Geometry (calculated, gas phase, Å, at the energy minimum)**

22
C7H12BrFO
H 0.06 2.23 0.12
H -0.12 -1.41 1.12
Br 2.66 -1.13 -2.47
H -1.54 -1.75 0.13
H -0.25 -1.36 -1.93
C 0.32 1.17 0.21
H 0.59 1.30 2.14
C 0.27 -1.51 -0.98
H -2.11 1.76 1.37
O 1.08 0.96 1.39
C -1.89 0.69 1.35
H -1.48 0.59 -0.74
C 1.53 -0.69 -0.94
C 1.22 0.79 -0.96
H 2.12 -0.96 -0.07
H 0.72 1.05 -1.89
C -0.97 0.34 0.19
H 2.14 1.37 -0.91
H -1.44 0.42 2.31
F 0.57 -2.86 -0.90
C -0.63 -1.15 0.19
H -2.83 0.16 1.27

Structure: C[C@@H]1C[C@H](F)[C@@H](Br)C[C@@H]1O

22
C8H12O2
H 1.24 -0.67 0.23
O 0.06 2.28 -0.70
H 0.35 -1.39 2.33
C -1.81 -2.76 1.76
C -0.33 0.39 1.33
H 2.35 0.17 -1.70
H 0.35 0.10 -3.21
H -0.92 -3.36 1.73
H 1.69 0.93 -4.00
H -2.68 -0.88 2.07
H -2.75 -3.25 1.54
H -0.57 -0.24 3.33
C -0.50 -0.71 2.35
O -1.04 1.40 1.41
C 0.99 0.98 -3.18
C -1.77 -1.46 2.05
C 1.73 1.05 -1.84
H -0.53 2.23 0.09
C 0.63 0.22 0.27
H 2.38 1.93 -1.83
C 0.78 1.17 -0.70
H 0.36 1.86 -3.32

Structure: C=CCC(=O)/C=C(\O)CC

18
C8H7N3
H -3.20 -0.13 1.99
C 0.54 -0.14 1.05
H 2.02 0.33 -1.26
C -0.08 -0.02 -1.39
C -1.77 -0.08 0.40
H -0.89 -0.13 -2.09
N 1.34 0.21 -3.28
H 1.59 -0.16 0.80
C -1.19 -0.18 2.73
N 3.52 0.59 -4.11
C -2.16 -0.13 1.73
C 0.16 -0.18 2.38
H -2.53 -0.04 -0.38
N 2.50 0.41 -3.65
H 0.91 -0.23 3.15
H -1.49 -0.22 3.77
C -0.42 -0.08 0.03
C 1.15 0.18 -1.88

Structure: [N-]=[N+]=N/C=C/c1ccccc1

18
C8H7N3
N 1.35 0.78 -2.21
C -1.44 -0.76 2.19
C 1.58 1.50 -1.02
H 2.28 2.32 -1.09
H -0.04 -0.85 -1.41
H -2.60 -2.47 1.61
H 1.27 1.87 0.97
H -0.17 0.94 2.49
C -0.42 -0.81 -0.40
C 0.02 0.18 0.49
C -1.36 -1.76 0.01
H -1.83 -0.74 3.20
N 1.96 1.19 -3.21
H -1.69 -2.51 -0.69
N 2.45 1.47 -4.19
C 0.99 1.21 0.15
C -1.87 -1.74 1.30
C -0.50 0.18 1.79

Structure: [N-]=[N+]=N/C=C\c1ccccc1

37
C14H17N5S
H -0.51 -5.15 -0.93
C 0.07 -1.55 -0.43
N -0.93 -0.24 1.83
H 1.34 0.16 -2.12
C 0.39 -0.08 -0.21
C -0.76 0.54 0.60
H -1.48 2.49 -1.27
C -0.72 0.79 -2.34
H -2.55 -1.58 1.34
C 1.72 -0.07 0.58
N 0.66 -2.18 -1.44
H -2.81 1.16 0.38
C -0.36 -4.09 -0.76
C -1.48 -1.57 1.59
C 2.17 1.29 1.04
C 1.79 1.89 2.28
C 0.57 0.66 -1.54
C 3.00 2.15 0.37
H 0.93 1.67 -1.30
H 3.47 2.00 -0.59
H 1.61 -0.71 1.46
N 0.45 -3.48 -1.61
N 2.27 3.09 2.54
C -0.77 -2.25 0.46
S 3.22 3.56 1.28
C -2.04 0.68 -0.24
H 1.15 1.41 3.00
H -2.72 1.56 -2.08
H -1.36 -2.18 2.48
H -0.45 1.54 0.90
H -1.06 -0.20 -2.65
H -2.43 -0.30 -0.51
N -0.99 -3.54 0.28
H -1.53 0.26 2.47
H -0.52 1.35 -3.26
H 2.48 -0.51 -0.06
C -1.80 1.47 -1.52

Structure: c1nnc2c(n1)CN[C@@H]1CCCC[C@]21Cc1cnsc1

18
C8H6N2OS
N 1.80 0.44 -1.44
H -2.47 -2.40 -0.44
C 0.54 2.29 -0.78
C -1.51 -2.39 1.51
C 0.38 2.35 -2.14
C -1.72 -2.01 0.22
H -0.59 -0.51 -1.00
C -0.74 -1.02 -0.07
H -0.17 3.07 -2.72
N 1.72 0.88 0.88
H 1.43 -0.23 2.53
C 1.11 -0.04 1.51
C 1.35 1.17 -0.44
S 1.24 1.07 -2.86
O -0.48 -1.70 2.05
H -2.00 -3.09 2.16
H 0.12 2.98 -0.07
C -0.00 -0.86 1.08

Structure: C(=N/c1ccsn1)/c1ccco1